Enthalpies of isomers (calculated, isolated molecules, 298.15 K):

**C5H10O3S2 (±0.2 kcal/mol)**

| isomer | ΔH relative to the lowest isomer listed (kcal/mol) |
| --- | --- |
| CS(=O)(=O)[C@@H]1C[C@@H](S)CO1 | 0.2 |
| CS(=O)(=O)[C@@H]1C[C@H](S)CO1 | 0.0 |

**C5H8Br2 (±0.3 kcal/mol)**

| isomer | ΔH relative to the lowest isomer listed (kcal/mol) |
| --- | --- |
| BrC[C@@H](Br)C1CC1 | 6.2 |
| C=CC[C@@H](Br)CBr | 0.0 |

**C12H16Cl2N4O2S (±0.3 kcal/mol)**

| isomer | ΔH relative to the lowest isomer listed (kcal/mol) |
| --- | --- |
| C[C@@H]([C@@H]1CCNC[C@@H]1S(C)(=O)=O)n1nnc(Cl)c1C#CCl | 3.9 |
| C[C@@H]([C@H]1CCNC[C@@H]1S(C)(=O)=O)n1nnc(Cl)c1C#CCl | 1.2 |
| C[C@@H]([C@@H]1CCNC[C@H]1S(C)(=O)=O)n1nnc(Cl)c1C#CCl | 0.2 |
| C[C@@H]([C@H]1CCNC[C@H]1S(C)(=O)=O)n1nnc(Cl)c1C#CCl | 0.0 |

**C10H8FNS (±0.6 kcal/mol)**

| isomer | ΔH relative to the lowest isomer listed (kcal/mol) |
| --- | --- |
| C=C[C@@H](SC#N)c1ccc(F)cc1 | 34.8 |
| Fc1csc(Cc2ccccc2)n1 | 11.1 |
| CSc1ccc2ccc(F)cc2n1 | 2.4 |
| CSc1ccc2ccc(F)nc2c1 | 0.0 |

**C7H15NO2 (±0.2 kcal/mol)**

| isomer | ΔH relative to the lowest isomer listed (kcal/mol) |
| --- | --- |
| CO[C@@H]1CO[C@H](N(C)C)C1 | 0.6 |
| CO[C@@H]1CO[C@@H](N(C)C)C1 | 0.0 |

**C15H27N5O3Si (±0.3 kcal/mol)**

| isomer | ΔH relative to the lowest isomer listed (kcal/mol) |
| --- | --- |
| C[C@@H]1CCC[C@@]2(N)[C@H]([Si](C)(C)C)CCN[C@@]12OC(=O)c1nnon1 | 5.3 |
| C[C@@H]1CCC[C@@]2(N)[C@@H]([Si](C)(C)C)CCN[C@]12OC(=O)c1nnon1 | 3.9 |
| C[C@@H]1CCC[C@@]2(N)[C@H]([Si](C)(C)C)CCN[C@]12OC(=O)c1nnon1 | 1.1 |
| C[C@@H]1CCC[C@@]2(N)[C@@H]([Si](C)(C)C)CCN[C@@]12OC(=O)c1nnon1 | 0.0 |

**C4H4BrNO2S (±0.19 kcal/mol)**

| isomer | ΔH relative to the lowest isomer listed (kcal/mol) |
| --- | --- |
| O=C1NC(=O)[C@H](Br)[C@@H]1S | 1.9 |
| O=C1NC(=O)[C@@H](Br)[C@@H]1S | 0.0 |

**C3F4N2O2 (±0.5 kcal/mol)**

| isomer | ΔH relative to the lowest isomer listed (kcal/mol) |
| --- | --- |
| Fc1nc(OC(F)(F)F)no1 | 2.7 |
| Fc1noc(OC(F)(F)F)n1 | 2.2 |
| Fc1nnc(OC(F)(F)F)o1 | 0.0 |